## Effects of one substituent, computed (gas phase, 298.15 K, from a machine-learned potential, ±0.5 kcal/mol)

### Bond dissociation enthalpy

substituent: molecule | product | bond dissociation enthalpy (kcal/mol)
- carbamoyl: NC(=O)C(N)C(=O)NCOc1ccccc1 | N[C](C(N)=O)C(=O)NCOc1ccccc1 + [H] | 79.6
- 2-hydroxyethyl: NC(CCO)C(=O)NCOc1ccccc1 | N[C](CCO)C(=O)NCOc1ccccc1 + [H] | 83.9
- cyclopropyl: NC(C(=O)NCOc1ccccc1)C1CC1 | N[C](C(=O)NCOc1ccccc1)C1CC1 + [H] | 81.8
- trimethylsilyl: C[Si](C)(C)C(N)C(=O)NCOc1ccccc1 | C[Si](C)(C)[C](N)C(=O)NCOc1ccccc1 + [H] | 84.1
- 2-thienyl: NC(C(=O)NCOc1ccccc1)c1cccs1 | N[C](C(=O)NCOc1ccccc1)c1cccs1 + [H] | 74.8
- methoxycarbonyl: COC(=O)C(N)C(=O)NCOc1ccccc1 | COC(=O)[C](N)C(=O)NCOc1ccccc1 + [H] | 71.3
- cyanomethyl: N#CCC(N)C(=O)NCOc1ccccc1 | N#CC[C](N)C(=O)NCOc1ccccc1 + [H] | 86.7
- H: NCC(=O)NCOc1ccccc1 | N[CH]C(=O)NCOc1ccccc1 + [H] | 83.0

substituent: molecule | product | bond dissociation enthalpy (kcal/mol)
- formyl: O=CCNc1ccccc1 | O=CCNc1cc[c]cc1 + [H] | 113.8
- methoxy: COCNc1ccccc1 | COCNc1cc[c]cc1 + [H] | 113.6
- cyclopropyl: c1ccc(NCC2CC2)cc1 | [c]1ccc(NCC2CC2)cc1 + [H] | 113.6
- cyano: N#CCNc1ccccc1 | N#CCNc1cc[c]cc1 + [H] | 113.8
- mercapto: SCNc1ccccc1 | SCNc1cc[c]cc1 + [H] | 113.7
- benzyl: c1ccc(CCNc2ccccc2)cc1 | [c]1ccc(NCCc2ccccc2)cc1 + [H] | 113.7
- tert-butyl: CC(C)(C)CNc1ccccc1 | CC(C)(C)CNc1cc[c]cc1 + [H] | 113.7
- amino: NCNc1ccccc1 | NCNc1cc[c]cc1 + [H] | 113.7

### Oxime formation with NO

substituent: molecule | product | reaction enthalpy (kcal/mol)
- silyl: CC([SiH3])C=O | CC([SiH3])C=NO + O | -12.0
- 2-thienyl: CC(C=O)c1cccs1 | CC(C=NO)c1cccs1 + O | -12.3
- phenyl: CC(C=O)c1ccccc1 | CC(C=NO)c1ccccc1 + O | -12.5
- trifluoromethoxy: CC(C=O)OC(F)(F)F | CC(C=NO)OC(F)(F)F + O | -13.7
- methoxymethyl: COCC(C)C=O | COCC(C)C=NO + O | -12.9
- carbamoyl: CC(C=O)C(N)=O | CC(C=NO)C(N)=O + O | -13.9
- cyano: CC(C#N)C=O | CC(C#N)C=NO + O | -13.4
- carboxy: CC(C=O)C(=O)O | CC(C=NO)C(=O)O + O | -13.2